**Computed geometry (isolated molecules, Å, at the energy minimum)**

23
C6H13NO3
H 2.232 0.666 -0.908
H 0.586 -0.778 -2.848
C -2.851 -1.745 -0.877
H 1.051 0.776 -2.960
C 1.559 1.555 2.740
H 0.877 -0.639 1.469
H -3.900 -1.497 -0.762
H -2.651 -2.060 -1.900
H -0.220 1.172 -0.725
C 1.484 -0.083 -1.160
O -2.440 0.540 -0.244
O 1.340 1.373 1.360
H -0.501 0.476 1.625
O -0.702 -0.838 -0.644
H -2.583 -2.570 -0.221
H 0.626 1.796 3.257
H 2.256 2.379 2.853
N 1.324 -0.131 -2.605
C 0.222 0.237 -0.382
H 1.865 -1.049 -0.822
H 1.988 0.655 3.191
C 0.453 0.309 1.114
C -2.015 -0.544 -0.549

Structure: COC[C@@H](CN)OC(C)=O